## Computed interaction energies (gas phase, molecules kept rigid in the shapes that they have in contact, zero with the same shapes far apart, ±0.004 eV)

### hydronium ([OH3+]) and bromomethane (CBr), H···Br

| distance (Å) | interaction energy (eV) |
| --- | --- |
| 1.55 | -0.489 |
| 1.75 | -0.997 |
| 1.95 | -1.106 |
| 2.15 | -1.045 |
| 2.35 | -0.920 |
| 2.65 | -0.715 |
| 2.95 | -0.542 |
| 3.45 | -0.345 |
| 3.95 | -0.229 |
| 4.95 | -0.117 |
| 5.95 | -0.066 |
| 7.95 | -0.030 |

### C=C/C=C/CCl and formaldehyde (C=O), Cl···C

| distance (Å) | interaction energy (eV) |
| --- | --- |
| 2.79 | -0.079 |
| 2.99 | -0.156 |
| 3.19 | -0.173 |
| 3.39 | -0.163 |
| 3.59 | -0.143 |
| 3.89 | -0.111 |
| 4.19 | -0.084 |
| 4.69 | -0.053 |
| 5.19 | -0.035 |
| 6.19 | -0.016 |
| 7.19 | -0.009 |
| 9.19 | -0.004 |

### N#C[C@@H]1CO1 and trimethylamine (CN(C)C), C···N

| distance (Å) | interaction energy (eV) |
| --- | --- |
| 2.93 | -0.127 |
| 3.13 | -0.231 |
| 3.33 | -0.254 |
| 3.53 | -0.241 |
| 3.73 | -0.212 |
| 4.03 | -0.163 |
| 4.33 | -0.121 |
| 4.83 | -0.071 |
| 5.33 | -0.042 |
| 6.33 | -0.015 |
| 7.33 | -0.006 |
| 9.33 | -0.001 |

### C/N=C(/C)OC and chlorobenzene (Clc1ccccc1), C···Cl

| distance (Å) | interaction energy (eV) |
| --- | --- |
| 3.20 | -0.117 |
| 3.40 | -0.216 |
| 3.60 | -0.239 |
| 3.80 | -0.226 |
| 4.00 | -0.199 |
| 4.30 | -0.155 |
| 4.60 | -0.117 |
| 5.10 | -0.072 |
| 5.60 | -0.045 |
| 6.60 | -0.020 |
| 7.60 | -0.010 |
| 9.60 | -0.003 |

### CC(=O)CBr and toluene (Cc1ccccc1), C···C

| distance (Å) | interaction energy (eV) |
| --- | --- |
| 2.92 | -0.140 |
| 3.12 | -0.255 |
| 3.32 | -0.281 |
| 3.52 | -0.266 |
| 3.72 | -0.234 |
| 4.02 | -0.183 |
| 4.32 | -0.139 |
| 4.82 | -0.087 |
| 5.32 | -0.055 |
| 6.32 | -0.025 |
| 7.32 | -0.013 |
| 9.32 | -0.005 |

### N#CC(Cl)Cl and ammonia (N), H···N

| distance (Å) | interaction energy (eV) |
| --- | --- |
| 1.73 | -0.139 |
| 1.93 | -0.253 |
| 2.13 | -0.278 |
| 2.33 | -0.263 |
| 2.53 | -0.234 |
| 2.83 | -0.185 |
| 3.13 | -0.142 |
| 3.63 | -0.092 |
| 4.13 | -0.061 |
| 5.13 | -0.030 |
| 6.13 | -0.016 |
| 8.13 | -0.007 |